Conformers, calculated (isolated molecules, atoms numbered as in the SMILES, hydrogens last, from a machine-learned potential, ±0.4 kJ/mol):

**C#C[C@@H]1C[C@@H](C#N)C(=O)O1**

| conformer | shape | ΔE (kJ/mol) |
| --- | --- | --- |
| 1 | differs in other angles | 0.00 |
| 2 | differs in other angles | 2.76 |

**C#C[C@@H]1C[C@H](C#N)C(=O)O1**

| conformer | shape | ΔE (kJ/mol) |
| --- | --- | --- |
| 1 | differs in other angles | 0.00 |
| 2 | differs in other angles | 1.15 |

**C#C[C@@H]1C[C@@H](C#N)OC1=O**

| conformer | shape | ΔE (kJ/mol) |
| --- | --- | --- |
| 1 | differs in other angles | 0.00 |
| 2 | differs in other angles | 1.39 |

**C#C[C@@H]1C[C@H](C(=O)O)C(=O)O1**

| conformer | shape | ΔE (kJ/mol) |
| --- | --- | --- |
| 1 | C4-C5-C6-O7 29°; C5-C6-O8-H17 12°; hydrogen bond O8-H···O10 1.83 Å | 0.00 |
| 2 | C4-C5-C6-O7 -27°; C5-C6-O8-H17 176° | 4.99 |
| 3 | C4-C5-C6-O7 127°; C5-C6-O8-H17 -178° | 8.15 |
| 4 | C4-C5-C6-O7 37°; C5-C6-O8-H17 -178° | 10.78 |
| 5 | C4-C5-C6-O7 -110°; C5-C6-O8-H17 -180° | 13.46 |

**C#C[C@@H]1C[C@H](C(=O)OC)C(=O)O1**

| conformer | shape | ΔE (kJ/mol) |
| --- | --- | --- |
| 1 | C4-C5-C6-O7 -29°; C5-C6-O8-C9 175° | 0.00 |
| 2 | C4-C5-C6-O7 126°; C5-C6-O8-C9 -177° | 3.37 |
| 3 | C4-C5-C6-O7 51°; C5-C6-O8-C9 179° | 4.92 |

**C#C[C@@H]1C[C@@H](C(=O)OC)OC1=O**

| conformer | shape | ΔE (kJ/mol) |
| --- | --- | --- |
| 1 | C4-C5-C6-O7 80°; C5-C6-O8-C9 176° | 0.00 |
| 2 | C4-C5-C6-O7 -87°; C5-C6-O8-C9 -178° | 5.45 |
| 3 | C4-C5-C6-O7 84°; C5-C6-O8-C9 176° | 5.73 |
| 4 | C4-C5-C6-O7 -28°; C5-C6-O8-C9 179° | 7.40 |